Conformers, computed (isolated molecules, atoms numbered as in the SMILES, hydrogens last, ±0.4 kJ/mol)

**C=C[C@@H](C[C@@H](C=C)C(C)C)[Si](C)(C)C**

conformer	shape	ΔE (kJ/mol)
1	C1-C2-C3-C4 133°; C2-C3-C4-C5 -57°; C3-C4-C5-C6 180°; C4-C5-C6-C7 -116°; C4-C5-C8-C9 -59°	0.00
2	C1-C2-C3-C4 -24°; C2-C3-C4-C5 -64°; C3-C4-C5-C6 -180°; C4-C5-C6-C7 -117°; C4-C5-C8-C9 -58°	2.75
3	C1-C2-C3-C4 -20°; C2-C3-C4-C5 -161°; C3-C4-C5-C6 66°; C4-C5-C6-C7 -125°; C4-C5-C8-C9 -64°	5.76
4	C1-C2-C3-C4 -19°; C2-C3-C4-C5 -168°; C3-C4-C5-C6 64°; C4-C5-C6-C7 -129°; C4-C5-C8-C9 -56°	6.78
5	C1-C2-C3-C4 135°; C2-C3-C4-C5 -94°; C3-C4-C5-C6 51°; C4-C5-C6-C7 -120°; C4-C5-C8-C9 53°	9.79

**C=C[C@H](C[C@@H](C=C)[Si](C)(C)C)C1CC1**

conformer	shape	ΔE (kJ/mol)
1	C1-C2-C3-C4 -114°; C2-C3-C4-C5 66°; C3-C4-C5-C6 63°; C4-C5-C6-C7 -133°; C4-C5-Si8-C9 54°	0.00
2	C1-C2-C3-C4 122°; C2-C3-C4-C5 61°; C3-C4-C5-C6 58°; C4-C5-C6-C7 -133°; C4-C5-Si8-C9 56°	4.12
3	C1-C2-C3-C4 -121°; C2-C3-C4-C5 63°; C3-C4-C5-C6 64°; C4-C5-C6-C7 -132°; C4-C5-Si8-C9 58°	4.45
4	C1-C2-C3-C4 10°; C2-C3-C4-C5 73°; C3-C4-C5-C6 70°; C4-C5-C6-C7 24°; C4-C5-Si8-C9 -175°	5.12
5	C1-C2-C3-C4 -115°; C2-C3-C4-C5 68°; C3-C4-C5-C6 65°; C4-C5-C6-C7 -133°; C4-C5-Si8-C9 58°	7.63

**C=C[C@H](C[C@@H](C=C)[Si](C)(C)C)[C@H]1CO1**

conformer	shape	ΔE (kJ/mol)
1	C1-C2-C3-C4 -112°; C2-C3-C4-C5 65°; C3-C4-C5-C6 63°; C4-C5-C6-C7 -132°; C4-C5-Si8-C9 -64°	0.00
2	C1-C2-C3-C4 -120°; C2-C3-C4-C5 63°; C3-C4-C5-C6 61°; C4-C5-C6-C7 -132°; C4-C5-Si8-C9 173°	2.74
3	C1-C2-C3-C4 10°; C2-C3-C4-C5 73°; C3-C4-C5-C6 70°; C4-C5-C6-C7 22°; C4-C5-Si8-C9 -54°	6.03
4	C1-C2-C3-C4 108°; C2-C3-C4-C5 66°; C3-C4-C5-C6 59°; C4-C5-C6-C7 -134°; C4-C5-Si8-C9 52°	7.25
5	C1-C2-C3-C4 31°; C2-C3-C4-C5 64°; C3-C4-C5-C6 64°; C4-C5-C6-C7 -131°; C4-C5-Si8-C9 -63°	7.85

**C=C[C@@H](C[C@@H](C=C)[C@@H]1CO1)[Si](C)(C)C**

conformer	shape	ΔE (kJ/mol)
1	C1-C2-C3-C4 124°; C2-C3-C4-C5 -66°; C3-C4-C5-C6 172°; C4-C5-C6-C7 -118°; C4-C5-C8-C9 151°	0.00
2	C1-C2-C3-C4 -20°; C2-C3-C4-C5 -68°; C3-C4-C5-C6 167°; C4-C5-C6-C7 -119°; C4-C5-C8-C9 148°	1.17
3	C1-C2-C3-C4 134°; C2-C3-C4-C5 -151°; C3-C4-C5-C6 72°; C4-C5-C6-C7 -121°; C4-C5-C8-C9 141°	3.44
4	C1-C2-C3-C4 126°; C2-C3-C4-C5 -169°; C3-C4-C5-C6 65°; C4-C5-C6-C7 -125°; C4-C5-C8-C9 143°	4.68
5	C1-C2-C3-C4 -23°; C2-C3-C4-C5 -79°; C3-C4-C5-C6 -56°; C4-C5-C6-C7 -110°; C4-C5-C8-C9 138°	8.66

**C=C[C@H](C[C@@H](C=C)[Si](C)(C)C)N(C)C**

conformer	shape	ΔE (kJ/mol)
1	C1-C2-C3-C4 -125°; C2-C3-C4-C5 66°; C3-C4-C5-C6 62°; C4-C5-C6-C7 -132°; C4-C5-Si8-C9 -66°	0.00
2	C1-C2-C3-C4 -103°; C2-C3-C4-C5 -71°; C3-C4-C5-C6 77°; C4-C5-C6-C7 -139°; C4-C5-Si8-C9 -60°	3.73
3	C1-C2-C3-C4 2°; C2-C3-C4-C5 -178°; C3-C4-C5-C6 171°; C4-C5-C6-C7 17°; C4-C5-Si8-C9 -163°	7.26
4	C1-C2-C3-C4 -107°; C2-C3-C4-C5 -70°; C3-C4-C5-C6 83°; C4-C5-C6-C7 25°; C4-C5-Si8-C9 -174°	7.64

**C=C[C@@H](C[C@@H](C=C)N(C)C)[Si](C)(C)C**

conformer	shape	ΔE (kJ/mol)
1	C1-C2-C3-C4 127°; C2-C3-C4-C5 -66°; C3-C4-C5-C6 178°; C4-C5-C6-C7 -122°; C4-C5-N8-C9 167°	0.00
2	C1-C2-C3-C4 -19°; C2-C3-C4-C5 -168°; C3-C4-C5-C6 66°; C4-C5-C6-C7 -128°; C4-C5-N8-C9 168°	7.54
3	C1-C2-C3-C4 -22°; C2-C3-C4-C5 -150°; C3-C4-C5-C6 75°; C4-C5-C6-C7 1°; C4-C5-N8-C9 -54°	9.17
4	C1-C2-C3-C4 -33°; C2-C3-C4-C5 -88°; C3-C4-C5-C6 58°; C4-C5-C6-C7 -126°; C4-C5-N8-C9 162°	10.62
5	C1-C2-C3-C4 124°; C2-C3-C4-C5 -169°; C3-C4-C5-C6 60°; C4-C5-C6-C7 -119°; C4-C5-N8-C9 178°	10.74